A relaxed molecule, calculated positions (Å). Atoms in the order of the SMILES, hydrogens last

C#CCC/N=C\O

Bonds of each atom but hydrogen, with their lengths:
C1: C2 1.205, H8 1.062
C2: C1 1.205, C3 1.462
C3: C2 1.462, C4 1.531, H9 1.090, H10 1.090
C4: C3 1.531, N5 1.453, H11 1.089, H12 1.095
N5: C4 1.453, C6 1.265
C6: N5 1.265, O7 1.353, H13 1.082
O7: C6 1.353, H14 0.965

atom x y z
C1 2.312 -0.035 -0.589
C2 1.504 -0.157 0.297
C3 0.485 -0.255 1.341
C4 -0.862 0.315 0.887
N5 -1.541 -0.562 -0.052
C6 -1.395 -0.388 -1.296
O7 -0.618 0.500 -1.959
H8 3.033 0.048 -1.365
H9 0.829 0.289 2.221
H10 0.349 -1.298 1.626
H11 -1.504 0.398 1.763
H12 -0.716 1.327 0.495
H13 -1.963 -0.993 -1.991
H14 0.085 0.812 -1.377